Electron affinities of radicals, calculated (gas phase, 298.15 K, ±0.02 eV)

radical	anion	electron affinity (eV)
CC(C)(C)CC(=O)C=CCC[O]	CC(C)(C)CC(=O)C=CCC[O-]	2.368
CC(C)(C)[CH]C(=O)C=CCCO	CC(C)(C)[CH-]C(=O)C=CCCO	2.470
O=[N+]([O-])c1cccc(S(=O)(=O)[N]CO)c1	O=[N+]([O-])c1cccc(S(=O)(=O)[N-]CO)c1	3.877